Torsional energies (calculated, gas phase, the rest relaxed at each angle, atoms numbered as in the SMILES, hydrogens last, from a machine-learned potential, ±0.1 kcal/mol):

**CC(=O)[C@@H]1CN1**

C1-C2-C4-C5 angle (degrees)	torsional energy (kcal/mol)
0	1.7
15	0.6
30	0.1
45	0.0
60	0.1
75	0.8
90	1.8
105	2.8
120	3.2
135	3.1
150	2.8
165	2.5
180	2.3
195	2.2
210	2.2
225	2.5
240	3.0
255	3.6
270	4.4
285	5.1
300	5.7
315	5.7
330	4.8
345	3.3

**N/N=C/C(F)(F)F**

N2-C3-C4-F5 angle (degrees)	torsional energy (kcal/mol)
0	0.0
15	0.1
30	0.4
45	0.7
60	0.9
75	0.8
90	0.4
105	0.1
120	0.0
135	0.1
150	0.4
165	0.7
180	0.9
195	0.7
210	0.4
225	0.1
240	0.0
255	0.1
270	0.4
285	0.8
300	0.9
315	0.7
330	0.4
345	0.1

**COc1ccc([C@@H]2CC2=O)cc1**

C5-C6-C7-C8 angle (degrees)	torsional energy (kcal/mol)
0	0.9
15	0.8
30	0.6
45	0.4
60	0.2
75	0.1
90	0.0
105	0.0
120	0.1
135	0.3
150	0.5
165	0.8
180	1.0
195	0.8
210	0.6
225	0.4
240	0.3
255	0.3
270	0.3
285	0.3
300	0.3
315	0.4
330	0.5
345	0.7

**C=CCO[SiH3]**

C2-C3-O4-Si5 angle (degrees)	torsional energy (kcal/mol)
0	1.7
15	1.3
30	0.8
45	0.3
60	0.0
75	0.0
90	0.3
105	0.6
120	0.7
135	0.7
150	0.6
165	0.5
180	0.4
195	0.5
210	0.6
225	0.7
240	0.7
255	0.6
270	0.3
285	0.0
300	0.0
315	0.3
330	0.8
345	1.3